Bond strengths, computed (gas phase, 298.15 K, some bonds left out, ±1.8 kJ/mol)

CON1C=CCC1:

bond: radicals formed | bond dissociation enthalpy (kJ/mol)
C-H: CON1[C]=CCC1 + [H] | 487
C-H: CON1C=[C]CC1 + [H] | 486
C-H: [CH2]ON1C=CCC1 + [H] | 405
C-H: CON1[CH]CC=C1 + [H] | 392
C-H: CON1C=C[CH]C1 + [H] | 349
C-O: [CH3] + [O]N1C=CCC1 | 205
N-O: C[O] + C1=C[N]CC1 | 157

C=CC(N)C(=O)O:

C-H: [CH]=CC(N)C(=O)O + [H] | 463
C-H: C=[C]C(N)C(=O)O + [H] | 461
C-O: C=CC(N)[C]=O + [OH] | 453
N-H: C=CC([NH])C(=O)O + [H] | 428
C-C: [CH]=C + N[CH]C(=O)O | 335
C-H: C=C[C](N)C(=O)O + [H] | 295
C-C: C=C[CH]N + O=[C]O | 292
C-N: C=C[CH]C(=O)O + [NH2] | 282